Conformers (calculated, isolated molecules, atoms numbered as in the SMILES, hydrogens last, machine-learned potential, ±0.4 kJ/mol)

**CCC(=O)[C@@H](C)O[C@@H]1CC[C@@H](C)C[C@@H]1NO**

| conformer | shape | relative energy (kJ/mol) |
| --- | --- | --- |
| 1 | C1-C2-C3-O4 17°; C2-C3-C5-C6 81°; C3-C5-O7-C8 69°; C5-O7-C8-C9 -154°; C13-C14-N15-O16 80°; O7 on C8 equatorial; C12 on C11 equatorial; N15 on C14 axial | 0.00 |
| 2 | C1-C2-C3-O4 -16°; C2-C3-C5-C6 164°; C3-C5-O7-C8 -85°; C5-O7-C8-C9 176°; C13-C14-N15-O16 68°; O7 on C8 equatorial; C12 on C11 equatorial; N15 on C14 axial; hydrogen bond O16-H···O4 2.14 Å | 4.64 |
| 3 | C1-C2-C3-O4 -106°; C2-C3-C5-C6 -112°; C3-C5-O7-C8 150°; C5-O7-C8-C9 -84°; C13-C14-N15-O16 56°; O7 on C8 axial; C12 on C11 axial; N15 on C14 equatorial | 6.97 |
| 4 | C1-C2-C3-O4 -82°; C2-C3-C5-C6 79°; C3-C5-O7-C8 -80°; C5-O7-C8-C9 -93°; C13-C14-N15-O16 173°; O7 on C8 axial; C12 on C11 axial; N15 on C14 equatorial; hydrogen bond O16-H···O4 1.88 Å | 18.89 |
| 5 | C1-C2-C3-O4 86°; C2-C3-C5-C6 166°; C3-C5-O7-C8 -40°; C5-O7-C8-C9 -63°; C13-C14-N15-O16 152°; O7 on C8 equatorial; C12 on C11 equatorial; N15 on C14 axial; hydrogen bond O16-H···O7 2.07 Å | 23.12 |

**CCC(=O)[C@@H](C)O[C@@H]1CC[C@@H](C)C[C@H]1NO**

| conformer | shape | relative energy (kJ/mol) |
| --- | --- | --- |
| 1 | C1-C2-C3-O4 94°; C2-C3-C5-C6 -173°; C3-C5-O7-C8 148°; C5-O7-C8-C9 -87°; C13-C14-N15-O16 -74°; O7 on C8 equatorial; C12 on C11 equatorial; N15 on C14 equatorial | 0.00 |
| 2 | C1-C2-C3-O4 -6°; C2-C3-C5-C6 154°; C3-C5-O7-C8 -66°; C5-O7-C8-C9 -94°; C13-C14-N15-O16 72°; O7 on C8 equatorial; C12 on C11 equatorial; N15 on C14 equatorial | 1.82 |
| 3 | C1-C2-C3-O4 -10°; C2-C3-C5-C6 -90°; C3-C5-O7-C8 74°; C5-O7-C8-C9 -149°; C13-C14-N15-O16 -60°; O7 on C8 equatorial; C12 on C11 equatorial; N15 on C14 equatorial | 2.04 |
| 4 | C1-C2-C3-O4 -21°; C2-C3-C5-C6 64°; C3-C5-O7-C8 96°; C5-O7-C8-C9 -68°; C13-C14-N15-O16 -73°; O7 on C8 equatorial; C12 on C11 equatorial; N15 on C14 equatorial | 2.26 |
| 5 | C1-C2-C3-O4 124°; C2-C3-C5-C6 -54°; C3-C5-O7-C8 96°; C5-O7-C8-C9 -72°; C13-C14-N15-O16 -74°; O7 on C8 equatorial; C12 on C11 equatorial; N15 on C14 equatorial | 5.44 |

**CCC(=O)[C@@H](C)O[C@@H]1CC[C@H](C)C[C@@H]1NO**

| conformer | shape | relative energy (kJ/mol) |
| --- | --- | --- |
| 1 | C1-C2-C3-O4 -12°; C2-C3-C5-C6 -92°; C3-C5-O7-C8 104°; C5-O7-C8-C9 -97°; C13-C14-N15-O16 -176°; O7 on C8 axial; C12 on C11 equatorial; N15 on C14 equatorial | 0.00 |
| 2 | C1-C2-C3-O4 102°; C2-C3-C5-C6 -155°; C3-C5-O7-C8 156°; C5-O7-C8-C9 -93°; C13-C14-N15-O16 178°; O7 on C8 axial; C12 on C11 equatorial; N15 on C14 equatorial | 0.77 |
| 3 | C1-C2-C3-O4 115°; C2-C3-C5-C6 -45°; C3-C5-O7-C8 114°; C5-O7-C8-C9 -77°; C13-C14-N15-O16 -178°; O7 on C8 axial; C12 on C11 equatorial; N15 on C14 equatorial | 9.18 |
| 4 | C1-C2-C3-O4 58°; C2-C3-C5-C6 67°; C3-C5-O7-C8 147°; C5-O7-C8-C9 -87°; C13-C14-N15-O16 -178°; O7 on C8 axial; C12 on C11 equatorial; N15 on C14 equatorial | 9.73 |
| 5 | C1-C2-C3-O4 -15°; C2-C3-C5-C6 58°; C3-C5-O7-C8 73°; C5-O7-C8-C9 -142°; C13-C14-N15-O16 69°; O7 on C8 axial; C12 on C11 equatorial; N15 on C14 equatorial | 11.95 |

**CCC(=O)[C@@H](C)O[C@H]1CC[C@@H](C)C[C@@H]1NO**

| conformer | shape | relative energy (kJ/mol) |
| --- | --- | --- |
| 1 | C1-C2-C3-O4 19°; C2-C3-C5-C6 -71°; C3-C5-O7-C8 91°; C5-O7-C8-C9 146°; C13-C14-N15-O16 -55°; O7 on C8 equatorial; C12 on C11 axial; N15 on C14 equatorial; hydrogen bond O16-H···O4 1.98 Å | 0.00 |
| 2 | C1-C2-C3-O4 7°; C2-C3-C5-C6 93°; C3-C5-O7-C8 90°; C5-O7-C8-C9 163°; C13-C14-N15-O16 161°; O7 on C8 axial; C12 on C11 equatorial; N15 on C14 axial | 15.95 |
| 3 | C1-C2-C3-O4 -10°; C2-C3-C5-C6 81°; C3-C5-O7-C8 89°; C5-O7-C8-C9 171°; C13-C14-N15-O16 -51°; O7 on C8 equatorial; C12 on C11 axial; N15 on C14 equatorial | 23.52 |
| 4 | C1-C2-C3-O4 -83°; C2-C3-C5-C6 81°; C3-C5-O7-C8 64°; C5-O7-C8-C9 104°; C13-C14-N15-O16 169°; O7 on C8 axial; C12 on C11 equatorial; N15 on C14 axial | 23.72 |
| 5 | C1-C2-C3-O4 -16°; C2-C3-C5-C6 165°; C3-C5-O7-C8 -65°; C5-O7-C8-C9 127°; C13-C14-N15-O16 60°; O7 on C8 axial; C12 on C11 equatorial; N15 on C14 axial | 25.09 |

**CCC(=O)[C@@H](C)[P@@](CB(O)O)c1cnncn1**

| conformer | shape | relative energy (kJ/mol) |
| --- | --- | --- |
| 1 | C1-C2-C3-O4 98°; C2-C3-C5-C6 136°; C3-C5-P7-C8 -39°; C5-P7-C8-B9 -72°; P7-C8-B9-O10 90°; hydrogen bond O10-H···O4 1.88 Å | 0.00 |
| 2 | C1-C2-C3-O4 92°; C2-C3-C5-C6 140°; C3-C5-P7-C8 -51°; C5-P7-C8-B9 -87°; P7-C8-B9-O10 -33° | 11.40 |
| 3 | C1-C2-C3-O4 138°; C2-C3-C5-C6 90°; C3-C5-P7-C8 46°; C5-P7-C8-B9 36°; P7-C8-B9-O10 -104° | 13.32 |
| 4 | C1-C2-C3-O4 122°; C2-C3-C5-C6 106°; C3-C5-P7-C8 57°; C5-P7-C8-B9 64°; P7-C8-B9-O10 98° | 22.84 |
| 5 | C1-C2-C3-O4 105°; C2-C3-C5-C6 -30°; C3-C5-P7-C8 66°; C5-P7-C8-B9 174°; P7-C8-B9-O10 -63° | 28.95 |

**CCC(=O)C1(C)CCCCC1**

| conformer | shape | relative energy (kJ/mol) |
| --- | --- | --- |
| 1 | C1-C2-C3-O4 9°; C2-C3-C5-C6 79°; C3 on C5 axial; C6 on C5 equatorial | 0.00 |
| 2 | C1-C2-C3-O4 19°; C2-C3-C5-C6 -61°; C3 on C5 axial; C6 on C5 equatorial | 4.12 |
| 3 | C1-C2-C3-O4 -101°; C2-C3-C5-C6 -92°; C3 on C5 axial; C6 on C5 equatorial | 10.69 |
| 4 | C1-C2-C3-O4 98°; C2-C3-C5-C6 102°; C3 on C5 equatorial; C6 on C5 axial | 15.79 |
| 5 | C1-C2-C3-O4 -103°; C2-C3-C5-C6 27°; C3 on C5 axial; C6 on C5 equatorial | 18.46 |